## Enthalpies of homolysis, computed (isolated molecules, 298.15 K, some bonds left out, machine-learned potential, ±0.02 eV)

### CCC1CCCCO1

bond	radicals formed	enthalpy of homolysis (eV)
C-C	[CH3] + [CH2]C1CCCCO1	3.934
C-C	[CH2]C + [CH]1CCCCO1	3.803
C-H	[CH2]CC1CCCCO1 + [H]	4.401
C-H	C[CH]C1CCCCO1 + [H]	4.335
C-H	CC[C]1CCCCO1 + [H]	4.128
C-H	CCC1[CH]CCCO1 + [H]	4.359
C-H	CCC1C[CH]CCO1 + [H]	4.291
C-H	CCC1CC[CH]CO1 + [H]	4.351
C-H	CCC1CCC[CH]O1 + [H]	4.164

### CN(C)C1CCCC(Br)O1

bond	radicals formed	enthalpy of homolysis (eV)
C-N	[CH3] + C[N]C1CCCC(Br)O1	3.496
C-N	C[N]C + BrC1CCC[CH]O1	3.604
C-Br	CN(C)C1CCC[CH]O1 + [Br]	3.092
C-H	[CH2]N(C)C1CCCC(Br)O1 + [H]	4.086
C-H	CN(C)[C]1CCCC(Br)O1 + [H]	4.098
C-H	CN(C)C1[CH]CCC(Br)O1 + [H]	4.319
C-H	CN(C)C1C[CH]CC(Br)O1 + [H]	4.329
C-H	CN(C)C1CCC[C](Br)O1 + [H]	4.228